Conformers, computed (isolated molecules, atoms numbered as in the SMILES, hydrogens last, machine-learned potential, ±0.1 kcal/mol)

**O=CC/C=C\c1cccc([N+](=O)[O-])c1**

conformer: shape | ΔE (kcal/mol)
- 1: O1-C2-C3-C4 114°; C2-C3-C4-C5 -102°; C4-C5-C6-C7 38°; C9-C10-N11-O12 178° | 0.00
- 2: O1-C2-C3-C4 3°; C2-C3-C4-C5 148°; C4-C5-C6-C7 -145°; C9-C10-N11-O12 -3° | 0.05
- 3: O1-C2-C3-C4 14°; C2-C3-C4-C5 -102°; C4-C5-C6-C7 48°; C9-C10-N11-O12 0° | 0.40
- 4: O1-C2-C3-C4 -7°; C2-C3-C4-C5 103°; C4-C5-C6-C7 139°; C9-C10-N11-O12 -174° | 0.49
- 5: O1-C2-C3-C4 119°; C2-C3-C4-C5 125°; C4-C5-C6-C7 45°; C9-C10-N11-O12 -2° | 1.47

**O=Cc1cccc(/C=C\CBr)c1**

- 1: O1-C2-C3-C4 -2°; C6-C7-C8-C9 142°; C8-C9-C10-Br11 104° | 0.00
- 2: O1-C2-C3-C4 -180°; C6-C7-C8-C9 -41°; C8-C9-C10-Br11 105° | 0.11
- 3: O1-C2-C3-C4 -179°; C6-C7-C8-C9 143°; C8-C9-C10-Br11 105° | 0.69
- 4: O1-C2-C3-C4 1°; C6-C7-C8-C9 -136°; C8-C9-C10-Br11 124° | 1.46

**O=Cc1cccc(/C=C/CCO)c1**

- 1: O1-C2-C3-C4 180°; C6-C7-C8-C9 168°; C8-C9-C10-C11 107°; C9-C10-C11-O12 -64°; C10-C11-O12-H24 52° | 0.00
- 2: O1-C2-C3-C4 180°; C6-C7-C8-C9 10°; C8-C9-C10-C11 -108°; C9-C10-C11-O12 64°; C10-C11-O12-H24 -51° | 0.15
- 3: O1-C2-C3-C4 1°; C6-C7-C8-C9 11°; C8-C9-C10-C11 106°; C9-C10-C11-O12 -64°; C10-C11-O12-H24 52° | 0.28
- 4: O1-C2-C3-C4 -179°; C6-C7-C8-C9 8°; C8-C9-C10-C11 120°; C9-C10-C11-O12 62°; C10-C11-O12-H24 -179° | 0.91
- 5: O1-C2-C3-C4 1°; C6-C7-C8-C9 -170°; C8-C9-C10-C11 121°; C9-C10-C11-O12 62°; C10-C11-O12-H24 -179° | 0.96

**O=Cc1cccc(/C=C\CCc2ccccc2)c1**

- 1: O1-C2-C3-C4 -1°; C6-C7-C8-C9 59°; C8-C9-C10-C11 100°; C9-C10-C11-C12 -68°; C10-C11-C12-C13 -75° | 0.00
- 2: O1-C2-C3-C4 -178°; C6-C7-C8-C9 54°; C8-C9-C10-C11 98°; C9-C10-C11-C12 -68°; C10-C11-C12-C13 100° | 0.22
- 3: O1-C2-C3-C4 -3°; C6-C7-C8-C9 86°; C8-C9-C10-C11 112°; C9-C10-C11-C12 -68°; C10-C11-C12-C13 97° | 0.49
- 4: O1-C2-C3-C4 -179°; C6-C7-C8-C9 143°; C8-C9-C10-C11 106°; C9-C10-C11-C12 -179°; C10-C11-C12-C13 -89° | 0.51
- 5: O1-C2-C3-C4 -2°; C6-C7-C8-C9 128°; C8-C9-C10-C11 -98°; C9-C10-C11-C12 68°; C10-C11-C12-C13 74° | 0.80

**O=Cc1cccc(/C=C/CCl)c1**

- 1: O1-C2-C3-C4 -180°; C6-C7-C8-C9 -13°; C8-C9-C10-Cl11 -118° | 0.00
- 2: O1-C2-C3-C4 -180°; C6-C7-C8-C9 -4°; C8-C9-C10-Cl11 117° | 0.02
- 3: O1-C2-C3-C4 179°; C6-C7-C8-C9 174°; C8-C9-C10-Cl11 117° | 0.12
- 4: O1-C2-C3-C4 0°; C6-C7-C8-C9 177°; C8-C9-C10-Cl11 117° | 0.13
- 5: O1-C2-C3-C4 1°; C6-C7-C8-C9 -16°; C8-C9-C10-Cl11 -1° | 0.90

**O=Cc1cccc(/C=C/CF)c1**

- 1: O1-C2-C3-C4 -180°; C6-C7-C8-C9 -170°; C8-C9-C10-F11 -1° | 0.00
- 2: O1-C2-C3-C4 -179°; C6-C7-C8-C9 -6°; C8-C9-C10-F11 123° | 0.14
- 3: O1-C2-C3-C4 -1°; C6-C7-C8-C9 2°; C8-C9-C10-F11 121° | 0.33